**Bonds broken and formed, computed (gas phase, 298.15 K, bond dissociation enthalpies in kJ/mol, machine-learned potential, ±2 kJ/mol)**

O=C=NCC1CCC1 + CCl -> CC(N=C=O)C1CCC1 + Cl; broken C-H in O=C=NCC1CCC1 383.8, C-Cl in CCl 349.7; formed C-C in CC(N=C=O)C1CCC1 350.6, H-Cl in Cl 431.1; ΔH 733.5 - 781.7 = -48.2 kJ/mol